Vibrations (computed, isolated molecules, harmonic)

CC[C@H]1C[C@H]1/C=C\c1cccs1, C11H14S

Frequencies (harmonic, cm-1): 28, 49, 88, 112, 141, 201, 220, 242, 279, 318, 391, 433, 484, 533, 560, 614, 652, 700, 707, 739, 762, 787, 803, 834, 843, 869, 878, 915, 938, 978, 997, 1004, 1060, 1068, 1071, 1096, 1114, 1130, 1143, 1206, 1211, 1236, 1248, 1300, 1302, 1337, 1360, 1371, 1415, 1430, 1448, 1481, 1491, 1499, 1505, 1511, 1556, 1675, 3032, 3035, 3070, 3109, 3118, 3131, 3144, 3147, 3159, 3168, 3208, 3225, 3226, 3252
Zero-point energy: 576.5 kJ/mol
Entropy at 298.15 K (vibrations below 60 cm^-1 counted as 60): 451.9 J/(mol K)
Rotational constants (GHz): 1.562, 0.498, 0.474

CC/C=C/[C@H]1C[C@H]1Br, C7H11Br

Frequencies (harmonic, cm-1): 30, 72, 106, 167, 195, 247, 280, 361, 397, 468, 567, 608, 782, 812, 829, 845, 909, 955, 986, 1021, 1041, 1062, 1077, 1100, 1119, 1144, 1168, 1216, 1275, 1293, 1317, 1339, 1371, 1408, 1413, 1486, 1491, 1506, 1514, 1724, 3031, 3038, 3077, 3114, 3122, 3134, 3138, 3144, 3150, 3210, 3242
Zero-point energy: 425.3 kJ/mol
Entropy at 298.15 K (vibrations below 60 cm^-1 counted as 60): 406.4 J/(mol K)
Rotational constants (GHz): 1.980, 0.767, 0.607